Distorted molecules: calculated positions (pm), relaxed positions (pm), forces (nN, ±0.014) and work on the way back, half of force times distance (zJ); atoms in the order of the SMILES, hydrogens last

CC(=O)O/C=C/c1ccncc1

atom x y z x0 y0 z0 Fx Fy Fz work
C1 -354.7 -247.8 -132.9 -355.0 -245.8 -136.8 -1.488 1.318 -4.147 10
C2 -224.1 -223.1 -81.6 -220.1 -227.6 -75.0 7.713 -3.459 6.080 43
O3 -152.9 -312.9 -26.5 -150.3 -313.9 -29.8 -3.437 4.817 -3.401 -1
O4 -184.5 -90.0 -78.1 -185.4 -95.4 -76.3 -0.754 -2.256 -0.903 6
C5 -58.7 -64.1 -27.7 -63.9 -62.7 -20.7 -1.060 2.904 0.195 5
C6 -21.5 66.3 -26.0 -23.8 64.3 -22.8 -2.404 -1.457 -0.577 3
C7 101.5 110.8 33.0 102.6 111.8 33.5 3.569 -1.025 2.166 2
C8 189.1 24.9 109.1 188.3 32.6 110.4 0.774 7.756 -1.197 29
C9 308.8 90.7 160.2 306.1 87.4 158.5 -3.769 -9.747 0.424 21
N10 346.1 206.1 135.4 345.1 213.5 136.6 2.329 9.071 -1.626 31
C11 265.7 287.6 63.6 262.7 288.9 63.8 -0.136 2.432 -0.356 2
C12 144.5 245.4 16.6 142.4 243.5 11.1 -1.690 -1.237 -1.668 8
H13 -424.4 -193.9 -71.5 -429.1 -191.6 -78.4 -0.914 0.243 0.031 2
H14 -373.8 -352.6 -137.7 -379.5 -351.3 -139.6 -0.254 -0.860 0.478 0
H15 -357.4 -209.5 -239.0 -355.3 -204.1 -237.3 -0.498 -0.196 1.748 0
H16 -9.3 -145.2 20.4 -9.3 -145.8 21.2 0.531 -0.794 -0.173 0
H17 -95.1 139.9 -65.5 -87.6 137.9 -70.1 1.373 -0.897 0.318 5
H18 164.5 -70.9 136.9 164.3 -70.0 134.1 -0.634 -3.256 0.733 -2
H19 377.5 31.6 220.1 373.1 27.0 218.4 -0.229 -0.349 0.117 1
H20 291.6 397.2 43.0 294.4 390.9 46.4 0.271 -2.987 0.871 11
H21 80.7 307.7 -48.0 80.4 310.3 -47.1 0.709 -0.026 0.887 0

Sum of the work: 177 zJ. Energy above the relaxed shape: 175 zJ

C=C[C@H](OC/C=C/C(F)F)C(C)=O

atom x y z x0 y0 z0 Fx Fy Fz work
C1 232.2 -70.5 68.8 244.2 -72.4 62.5 5.478 -2.465 -3.024 45
C2 249.9 -18.0 -59.6 245.4 -24.6 -61.6 -0.665 -1.937 0.002 8
C3 109.2 26.7 -127.0 121.8 22.9 -133.8 11.183 1.955 -4.718 83
O4 21.9 28.5 -26.2 9.0 31.4 -49.8 -5.168 -4.638 -3.132 64
C5 1.3 148.4 27.2 6.1 151.2 24.8 5.566 8.096 2.037 22
C6 -104.3 156.1 128.0 -101.3 144.9 127.8 -6.242 -10.765 0.396 51
C7 -187.3 29.7 147.1 -177.1 38.0 150.0 2.195 13.642 1.180 70
C8 -301.0 26.6 245.9 -283.0 34.0 254.6 5.699 1.394 0.650 59
F9 -419.9 -8.2 188.3 -401.8 -2.3 198.3 1.986 0.377 2.557 32
F10 -301.2 147.3 312.8 -301.3 155.7 311.8 -3.024 2.839 -1.501 13
C11 108.1 -76.3 -245.1 93.5 -77.0 -246.1 -5.502 -2.591 -1.140 42
C12 0.2 -177.0 -208.1 -12.6 -180.1 -221.5 5.745 -3.528 -11.397 45
O13 154.4 -77.4 -358.9 159.7 -71.8 -347.2 0.839 2.135 3.754 30
H14 341.5 -121.7 106.3 335.0 -107.4 109.3 -5.819 2.171 -0.621 34
H15 126.0 -93.0 107.2 152.5 -77.0 119.6 3.721 1.100 -0.210 57
H16 346.7 -34.2 -134.0 336.8 -21.1 -119.5 -3.955 1.278 3.889 56
H17 132.4 124.5 -184.0 141.7 119.2 -182.0 -1.346 -1.387 2.049 -1
H18 104.7 171.9 73.7 102.6 168.3 73.8 -2.032 0.272 0.459 2
H19 5.3 237.6 -46.6 -11.9 236.3 -42.1 -1.560 -2.330 0.905 17
H20 -127.0 237.0 192.4 -115.9 234.5 186.8 0.163 1.336 0.042 -1
H21 -160.7 -53.8 100.2 -164.3 -52.7 92.5 1.370 -5.201 -3.267 7
H22 -244.2 -10.8 334.2 -262.4 -37.2 334.5 -3.162 -4.763 -0.515 92
H23 -81.2 -128.8 -224.6 -109.8 -131.4 -215.4 -8.739 6.285 0.590 120
H24 -29.8 -246.8 -300.9 -11.5 -252.8 -302.0 2.981 0.566 3.548 24
H25 12.7 -212.2 -118.3 4.6 -228.5 -125.5 0.295 -3.845 7.465 3

Sum of the work: 971 zJ. Energy above the relaxed shape: 1028 zJ

CS(=O)(=O)O[C@H]1CCC[C@H](C(=O)O)C1

atom x y z x0 y0 z0 Fx Fy Fz work
C1 154.0 281.8 -131.8 155.0 282.5 -132.8 0.657 -0.928 0.469 0
S2 -8.5 304.6 -63.9 -5.5 305.2 -64.0 3.919 -3.057 1.629 5
O3 8.3 314.7 77.2 7.5 316.8 77.6 -0.591 0.526 0.228 1
O4 -73.6 399.3 -141.4 -74.7 403.4 -139.3 -2.298 2.768 -1.637 5
O5 -76.0 167.4 -96.5 -76.0 168.3 -98.7 -1.116 0.016 -1.098 1
C6 -43.7 51.0 -18.4 -41.6 53.1 -16.6 2.339 0.848 1.341 5
C7 -149.9 30.3 87.9 -149.1 30.1 87.4 -0.520 -1.504 -2.174 0
C8 -118.2 -99.0 163.6 -117.3 -96.7 166.4 0.292 1.989 3.181 7
C9 -103.2 -217.6 74.2 -104.6 -217.3 73.9 -1.445 -1.557 -1.780 1
C10 0.3 -195.7 -37.7 0.9 -193.3 -34.9 0.640 1.813 1.752 5
C11 140.8 -197.2 21.4 141.0 -192.6 22.1 0.510 5.036 -1.938 11
O12 220.1 -103.6 4.3 223.3 -105.8 6.4 -1.418 -3.078 0.720 2
O13 166.5 -303.4 93.6 167.1 -304.0 93.0 -0.023 -1.398 0.417 0
C14 -26.7 -64.5 -114.3 -27.1 -64.3 -111.4 -1.006 -0.951 1.655 3
H15 145.8 263.6 -238.4 144.5 268.7 -239.9 -0.187 0.224 -0.182 1
H16 203.9 193.3 -85.8 202.3 196.3 -86.4 -0.659 1.230 -0.219 2
H17 210.7 373.5 -112.5 211.5 372.7 -111.0 -0.236 -0.464 0.001 0
H18 54.8 73.7 31.1 53.4 72.6 33.0 -1.463 -0.710 -0.426 1
H19 -249.3 22.4 37.0 -245.3 19.6 36.6 1.066 0.066 0.585 2
H20 -149.9 117.7 149.1 -154.8 117.0 152.8 -0.181 0.679 1.030 2
H21 -198.0 -112.4 241.1 -195.1 -114.7 240.6 1.013 -0.333 -1.039 2
H22 -23.6 -80.0 223.2 -24.0 -82.6 221.8 -1.340 -0.549 -1.007 2
H23 -200.5 -239.4 23.1 -200.4 -234.5 24.1 0.963 0.424 0.624 1
H24 -78.6 -309.2 128.1 -80.3 -307.2 130.1 0.049 0.286 0.184 0
H25 -2.2 -277.5 -104.6 -1.3 -277.8 -104.3 -0.299 -1.576 -1.286 0
H26 258.0 -296.9 120.3 258.4 -296.1 123.5 0.837 0.034 0.438 1
H27 52.2 -45.2 -183.9 52.5 -44.1 -183.1 0.548 0.278 -0.789 0
H28 -122.5 -75.9 -164.1 -120.4 -75.6 -167.0 -0.051 -0.115 -0.677 1

Sum of the work: 61 zJ. Energy above the relaxed shape: 61 zJ

Cc1ccc(CC(=O)OC(=O)CC(F)F)cc1

atom x y z x0 y0 z0 Fx Fy Fz work
C1 112.3 -282.9 210.8 112.3 -282.9 210.8 -0.013 0.003 -0.068 0
C2 105.9 -187.6 94.8 105.9 -187.6 94.8 0.072 0.160 -0.036 0
C3 45.7 -224.8 -25.5 45.7 -224.8 -25.5 2.436 5.322 0.516 0
C4 41.9 -137.8 -133.5 41.9 -137.8 -133.5 0.094 0.154 0.052 0
C5 98.1 -10.3 -124.4 98.1 -10.3 -124.4 -0.021 -0.022 -0.033 0
C6 88.7 85.4 -240.4 88.7 85.4 -240.4 0.014 0.024 0.040 0
C7 -53.6 116.0 -282.4 -53.6 116.0 -282.4 -0.019 0.009 -0.069 0
O8 -91.3 129.1 -394.4 -91.3 129.1 -394.4 0.019 -0.011 0.057 0
O9 -148.4 116.6 -179.5 -148.4 116.6 -179.5 0.001 0.004 -0.010 0
C10 -117.1 177.2 -61.8 -117.1 177.2 -61.8 0.033 0.021 0.035 0
O11 -39.6 268.2 -53.1 -39.6 268.2 -53.1 -0.025 -0.030 -0.013 0
C12 -190.9 113.2 52.0 -190.9 113.2 52.0 -0.047 -0.009 -0.051 0
C13 -182.4 195.3 177.6 -182.4 195.3 177.6 -0.040 0.033 0.050 0
F14 -231.0 122.5 281.6 -231.0 122.5 281.6 0.011 0.021 -0.027 0
F15 -260.7 305.6 165.9 -260.7 305.6 165.9 0.028 -0.040 0.006 0
C16 158.6 27.0 -4.8 158.6 27.0 -4.8 -0.009 0.026 -0.003 0
C17 162.4 -60.5 103.2 162.4 -60.5 103.2 0.025 -0.043 0.091 0
H18 29.4 -353.3 208.4 29.4 -353.3 208.4 -0.020 -0.016 0.016 0
H19 204.8 -340.6 208.0 204.8 -340.6 208.0 0.022 -0.015 0.004 0
H20 109.5 -229.7 305.7 109.5 -229.7 305.7 -0.009 0.017 0.021 0
H21 4.3 -315.1 -33.7 0.7 -322.9 -34.4 -2.556 -5.588 -0.511 27
H22 -6.4 -168.7 -225.4 -6.4 -168.7 -225.4 -0.013 -0.010 -0.010 0
H23 137.4 45.9 -329.3 137.4 45.9 -329.3 0.001 -0.001 -0.029 0
H24 136.5 180.1 -215.4 136.5 180.1 -215.4 -0.011 -0.011 -0.005 0
H25 -295.2 96.5 25.4 -295.2 96.5 25.4 0.035 0.013 0.007 0
H26 -144.5 15.7 68.9 -144.5 15.7 68.9 0.004 -0.002 0.008 0
H27 -81.6 227.8 202.1 -81.6 227.8 202.1 -0.003 -0.009 -0.004 0
H28 201.1 126.1 4.8 201.1 126.1 4.8 -0.005 -0.011 -0.014 0
H29 209.4 -29.3 195.7 209.4 -29.3 195.7 0.001 0.014 -0.020 0

Sum of the work: 27 zJ. Energy above the relaxed shape: 24 zJ